Bonds broken and formed, computed (gas phase, 298.15 K, bond dissociation enthalpies in kcal/mol, ±0.5 kcal/mol)

N#CCOC(=O)CC1CC1 + hydrogen sulfide, S → mercaptocyclopropane, SC1CC1 + CC(=O)OCC#N: ΔH 3.7 kcal/mol
  broken: C-C in N#CCOC(=O)CC1CC1 94.9, S-H in hydrogen sulfide, S 90.9
  formed: C-S in mercaptocyclopropane, SC1CC1 83.5, C-H in CC(=O)OCC#N 98.6